**Conformers, calculated (isolated molecules, atoms numbered as in the SMILES, hydrogens last, ±0.4 kJ/mol)**

**O=C(CC(=O)C(F)(F)F)C(F)F**

conformer	shape	ΔE (kJ/mol)
1	O1-C2-C3-C4 -4°; C2-C3-C4-O5 92°; C3-C4-C6-F7 -73°; O1-C2-C10-F11 122°	0.0
2	O1-C2-C3-C4 118°; C2-C3-C4-O5 -2°; C3-C4-C6-F7 -60°; O1-C2-C10-F11 42°	0.3
3	O1-C2-C3-C4 -112°; C2-C3-C4-O5 -127°; C3-C4-C6-F7 177°; O1-C2-C10-F11 -110°	4.7
4	O1-C2-C3-C4 -117°; C2-C3-C4-O5 16°; C3-C4-C6-F7 -53°; O1-C2-C10-F11 -171°	6.5

15
O=C(CC(=O)C(F)(F)F)C(F)F conformer 1, 0.0 kJ/mol
O -0.367 -1.828 0.208
C -0.769 -0.807 -0.286
C 0.103 0.388 -0.609
C 1.519 0.152 -0.146
O 2.382 -0.315 -0.832
C 1.825 0.588 1.301
F 1.873 1.927 1.342
F 0.853 0.196 2.128
F 2.973 0.111 1.732
C -2.247 -0.660 -0.646
F -2.758 0.402 0.019
F -2.351 -0.403 -1.971
H -0.333 1.277 -0.152
H 0.107 0.526 -1.690
H -2.812 -1.555 -0.399

15
O=C(CC(=O)C(F)(F)F)C(F)F conformer 2, 0.3 kJ/mol
O -0.803 1.997 1.581
C -0.853 1.004 0.907
C 0.014 0.792 -0.314
C 0.908 -0.408 -0.134
O 0.954 -1.079 0.860
C 1.809 -0.746 -1.340
F 1.052 -0.997 -2.411
F 2.589 0.300 -1.627
F 2.571 -1.792 -1.103
C -1.817 -0.128 1.289
F -2.995 0.395 1.666
F -2.034 -0.919 0.205
H 0.623 1.682 -0.472
H -0.603 0.637 -1.201
H -1.414 -0.740 2.093

15
O=C(CC(=O)C(F)(F)F)C(F)F conformer 3, 4.7 kJ/mol
O -1.908 -0.198 -1.163
C -1.042 -0.607 -0.436
C -0.679 0.033 0.891
C 0.682 0.703 0.932
O 1.521 0.472 1.754
C 0.930 1.789 -0.138
F 2.105 2.363 0.008
F 0.866 1.248 -1.359
F -0.020 2.725 -0.057
C -0.275 -1.876 -0.803
F -0.646 -2.857 0.055
F 1.050 -1.664 -0.633
H -1.441 0.783 1.101
H -0.673 -0.725 1.672
H -0.472 -2.189 -1.825

15
O=C(CC(=O)C(F)(F)F)C(F)F conformer 4, 6.5 kJ/mol
O 2.621 -0.455 -0.480
C 1.436 -0.631 -0.372
C 0.407 0.441 -0.649
C -0.381 0.785 0.592
O -0.059 0.488 1.708
C -1.668 1.597 0.338
F -1.376 2.689 -0.377
F -2.528 0.863 -0.373
F -2.248 1.966 1.460
C 0.934 -2.029 0.015
F -0.417 -2.088 -0.104
F 1.256 -2.287 1.293
H 0.924 1.335 -0.996
H -0.280 0.116 -1.431
H 1.378 -2.790 -0.625

**OC[C@H]1CCC=C[C@H]1Cc1ccccc1**

conformer	shape	ΔE (kJ/mol)
1	H16-O1-C2-C3 81°; O1-C2-C3-C4 175°; C7-C8-C9-C10 -154°; C8-C9-C10-C11 -123°	0.0
2	H16-O1-C2-C3 -175°; O1-C2-C3-C4 -177°; C7-C8-C9-C10 -60°; C8-C9-C10-C11 102°	0.9
3	H16-O1-C2-C3 66°; O1-C2-C3-C4 53°; C7-C8-C9-C10 -178°; C8-C9-C10-C11 -120°	3.7
4	H16-O1-C2-C3 61°; O1-C2-C3-C4 65°; C7-C8-C9-C10 -58°; C8-C9-C10-C11 102°	3.9
5	H16-O1-C2-C3 65°; O1-C2-C3-C4 178°; C7-C8-C9-C10 -59°; C8-C9-C10-C11 101°	4.4

**OC[C@H]1CCC=C[C@@H]1Cc1ccccc1**

conformer	shape	ΔE (kJ/mol)
1	H16-O1-C2-C3 -56°; O1-C2-C3-C4 173°; C7-C8-C9-C10 173°; C8-C9-C10-C11 -64°	0.0
2	H16-O1-C2-C3 178°; O1-C2-C3-C4 54°; C7-C8-C9-C10 170°; C8-C9-C10-C11 -74°	1.8
3	H16-O1-C2-C3 66°; O1-C2-C3-C4 -66°; C7-C8-C9-C10 65°; C8-C9-C10-C11 -110°	2.1
4	H16-O1-C2-C3 -86°; O1-C2-C3-C4 -68°; C7-C8-C9-C10 157°; C8-C9-C10-C11 -58°	2.2
5	H16-O1-C2-C3 63°; O1-C2-C3-C4 65°; C7-C8-C9-C10 -77°; C8-C9-C10-C11 -105°	3.6

**CC#CC[C@H](Cl)c1ccc(C(F)(F)F)cc1**

conformer	shape	ΔE (kJ/mol)
1	C3-C4-C5-Cl6 -175°; C4-C5-C7-C8 69°; C9-C10-C11-F12 -39°	0.0
2	C3-C4-C5-Cl6 66°; C4-C5-C7-C8 -94°; C9-C10-C11-F12 -112°	4.3
3	C3-C4-C5-Cl6 66°; C4-C5-C7-C8 -95°; C9-C10-C11-F12 -155°	4.3
4	C3-C4-C5-Cl6 -63°; C4-C5-C7-C8 -111°; C9-C10-C11-F12 -96°	4.3
5	C3-C4-C5-Cl6 66°; C4-C5-C7-C8 84°; C9-C10-C11-F12 -110°	4.5

**C=C[C@H](O/C=C/c1ccco1)[N+](=O)[O-]**

conformer	shape	ΔE (kJ/mol)
1	C1-C2-C3-O4 -135°; C2-C3-O4-C5 171°; C3-O4-C5-C6 5°; C5-C6-C7-C8 -178°; C2-C3-N12-O13 -96°	0.0
2	C1-C2-C3-O4 -2°; C2-C3-O4-C5 169°; C3-O4-C5-C6 5°; C5-C6-C7-C8 -179°; C2-C3-N12-O13 -82°	0.3
3	C1-C2-C3-O4 -3°; C2-C3-O4-C5 169°; C3-O4-C5-C6 -179°; C5-C6-C7-C8 179°; C2-C3-N12-O13 110°	3.6
4	C1-C2-C3-O4 -136°; C2-C3-O4-C5 170°; C3-O4-C5-C6 155°; C5-C6-C7-C8 178°; C2-C3-N12-O13 -90°	5.4
5	C1-C2-C3-O4 -137°; C2-C3-O4-C5 173°; C3-O4-C5-C6 -179°; C5-C6-C7-C8 -178°; C2-C3-N12-O13 90°	5.5

**C=C[C@H](O/C=C\c1ccco1)[N+](=O)[O-]**

conformer	shape	ΔE (kJ/mol)
1	C1-C2-C3-O4 -9°; C2-C3-O4-C5 165°; C3-O4-C5-C6 170°; C5-C6-C7-C8 -6°; C2-C3-N12-O13 110°	0.0
2	C1-C2-C3-O4 -135°; C2-C3-O4-C5 173°; C3-O4-C5-C6 174°; C5-C6-C7-C8 0°; C2-C3-N12-O13 86°	2.7
3	C1-C2-C3-O4 130°; C2-C3-O4-C5 -44°; C3-O4-C5-C6 166°; C5-C6-C7-C8 2°; C2-C3-N12-O13 94°	7.1
4	C1-C2-C3-O4 -121°; C2-C3-O4-C5 -42°; C3-O4-C5-C6 156°; C5-C6-C7-C8 3°; C2-C3-N12-O13 -85°	10.4